Distorted molecules, computed positions (Å), displacements from the relaxed shape (Å), forces (kJ/mol/Å, ±0.9) and work on the way back, half of force times distance (kJ/mol). Atoms in the order of the SMILES, hydrogens last

## C1CC(C2CC2)=NO1

C1: at (0.125, -2.153, 1.184); moved by (0.014, 0.147, 0.129); force (996.7, -631.8, -1546.9); work (139.2)
C2: at (-0.509, -1.804, -0.122); moved by (-0.040, -0.191, 0.046); force (-185.6, 561.3, -150.2); work (53.3)
C3: at (0.417, -0.185, -0.303); moved by (0.137, 0.125, -0.215); force (-127.2, -808.1, 629.2); work (126.9)
C4: at (-0.081, 0.927, -0.834); moved by (0.003, 0.026, 0.008); force (-305.8, -38.4, -334.1); work (2.3)
C5: at (0.753, 1.925, -0.616); moved by (0.075, -0.250, 0.019); force (367.0, 1237.7, -42.8); work (141.4)
C6: at (-0.603, 2.289, 0.097); moved by (0.109, 0.233, 0.186); force (-331.4, 666.8, -2074.5); work (133.3)
N7: at (1.215, -0.267, 0.721); moved by (-0.069, 0.082, 0.018); force (46.0, 234.3, -212.4); work (-6.1)
O8: at (1.298, -1.480, 1.269); moved by (-0.059, 0.140, -0.031); force (170.4, -40.5, 183.5); work (10.7)
H9: at (-0.479, -2.060, 1.765); moved by (0.053, 0.105, -0.162); force (-1117.7, 182.4, 1245.3); work (120.9)
H10: at (0.342, -3.252, 0.823); moved by (0.007, 0.102, -0.099); force (5.4, 134.3, 210.4); work (3.5)
H11: at (-0.309, -1.955, -1.147); moved by (-0.082, 0.167, -0.044); force (86.2, -219.1, -64.0); work (20.4)
H12: at (-1.637, -1.544, -0.152); moved by (-0.089, -0.067, -0.034); force (170.5, -26.8, 62.9); work (7.8)
H13: at (-0.346, 0.765, -1.885); moved by (0.132, 0.054, -0.054); force (-73.9, 59.4, 45.1); work (4.5)
H14: at (0.940, 2.759, -1.494); moved by (0.110, -0.043, 0.006); force (-17.8, -227.7, 197.7); work (-4.5)
H15: at (1.359, 2.261, 0.272); moved by (-0.137, 0.126, 0.206); force (43.5, -192.9, -136.5); work (29.2)
H16: at (-0.552, 1.880, 0.815); moved by (0.263, -0.052, -0.164); force (-35.0, -826.2, 1713.8); work (123.7)
H17: at (-1.629, 2.606, -0.602); moved by (-0.122, 0.008, -0.025); force (308.8, -64.6, 273.0); work (22.5)

Sum of the work: 929.0 kJ/mol. Energy above the relaxed shape: 970.2 kJ/mol

## O=CCC(=O)/C=C(\O)S

O1: at (3.111, -0.987, 1.619); moved by (0.022, -0.006, 0.042); force (-115.5, 101.0, -62.9); work (2.9)
C2: at (2.314, -0.089, 1.362); moved by (-0.010, -0.012, 0.005); force (128.7, -48.5, 91.0); work (0.1)
C3: at (1.821, 0.260, -0.016); moved by (0.014, 0.010, 0.011); force (-90.8, -53.1, -11.3); work (1.0)
C4: at (0.285, 0.433, 0.014); moved by (-0.025, -0.006, 0.000); force (120.3, -3.4, 2.6); work (1.5)
O5: at (-0.153, 1.346, 0.721); moved by (-0.007, -0.019, 0.009); force (-39.3, 53.4, 31.7); work (0.2)
C6: at (-0.543, -0.447, -0.723); moved by (-0.016, 0.013, -0.008); force (-54.2, -2.6, 8.6); work (-0.4)
C7: at (-1.914, -0.283, -0.649); moved by (-0.028, 0.007, 0.004); force (110.3, -115.8, -92.8); work (2.1)
O8: at (-2.462, 0.653, 0.038); moved by (-0.008, -0.011, -0.010); force (-125.9, 58.9, 34.1); work (0.0)
S9: at (-2.994, -1.357, -1.527); moved by (-0.027, -0.009, -0.006); force (44.5, 13.0, 14.2); work (0.7)
H10: at (1.963, 0.571, 2.180); moved by (0.014, -0.003, 0.018); force (-11.0, -17.3, -23.9); work (0.3)
H11: at (2.132, -0.509, -0.705); moved by (0.012, 0.015, 0.018); force (6.6, -26.5, -19.9); work (0.3)
H12: at (2.245, 1.200, -0.344); moved by (0.003, -0.008, -0.026); force (8.8, 31.0, 14.9); work (0.3)
H13: at (-0.105, -1.244, -1.279); moved by (-0.001, 0.014, 0.023); force (3.2, -31.3, -29.5); work (0.6)
H14: at (-1.726, 1.167, 0.447); moved by (-0.040, 0.004, -0.028); force (58.1, 31.7, 37.3); work (1.6)
H15: at (-4.058, -0.717, -1.072); moved by (0.012, 0.011, 0.014); force (-44.0, 9.5, 5.9); work (0.2)

Sum of the work: 11.4 kJ/mol. Energy above the relaxed shape: 11.5 kJ/mol

## O=C=C(Cl)CC(F)F

O1: at (-0.144, -3.181, -0.110); moved by (0.000, 0.000, 0.000); force (-1.0, 5.2, -1.1); work (0.0)
C2: at (-0.330, -2.060, -0.348); moved by (0.000, 0.000, 0.000); force (2.1, -8.0, 2.3); work (0.0)
C3: at (-0.561, -0.789, -0.607); moved by (0.000, 0.000, 0.000); force (-0.8, 1.1, 6.8); work (0.0)
Cl4: at (-0.922, -0.376, -2.252); moved by (0.000, 0.000, 0.000); force (0.2, 0.8, 0.4); work (0.0)
C5: at (-0.476, 0.298, 0.414); moved by (0.000, 0.000, 0.000); force (7.5, -91.3, 209.4); work (0.0)
C6: at (0.763, 1.146, 0.244); moved by (0.000, 0.000, 0.000); force (0.3, -7.6, 14.9); work (0.0)
F7: at (1.865, 0.413, 0.539); moved by (0.000, 0.000, 0.000); force (1.7, 0.7, -1.6); work (0.0)
F8: at (0.718, 2.179, 1.123); moved by (0.000, 0.000, 0.000); force (0.4, 1.6, -1.1); work (0.0)
H9: at (-0.445, -0.167, 1.519); moved by (0.004, -0.043, 0.101); force (-6.1, 99.8, -235.4); work (14.0)
H10: at (-1.351, 0.943, 0.339); moved by (0.000, 0.000, 0.000); force (-2.0, -2.3, 7.6); work (0.0)
H11: at (0.886, 1.553, -0.759); moved by (0.000, 0.000, 0.000); force (-2.2, 0.2, -2.1); work (0.0)

Sum of the work: 14.0 kJ/mol. Energy above the relaxed shape: 15.4 kJ/mol

## CC(=O)CC(=O)CC(=O)OO

C1: at (-0.272, 1.848, -2.115); moved by (-0.079, 0.090, -0.084); force (44.0, 110.7, 272.7); work (8.2)
C2: at (0.438, 1.489, -0.722); moved by (-0.085, 0.126, 0.050); force (607.1, -399.9, -634.8); work (66.9)
O3: at (1.726, 0.934, -0.975); moved by (0.021, -0.171, -0.229); force (-638.6, 309.5, 240.2); work (60.7)
C4: at (-0.329, 1.357, 0.467); moved by (-0.011, 0.027, -0.025); force (307.9, 308.8, 354.6); work (2.0)
C5: at (0.393, 0.561, 1.720); moved by (0.099, 0.037, 0.106); force (-258.3, -324.1, -1091.7); work (76.6)
O6: at (0.420, 1.105, 2.681); moved by (0.032, 0.137, -0.051); force (119.4, 359.9, 907.6); work (-3.4)
C7: at (0.771, -0.879, 1.297); moved by (-0.052, -0.005, -0.020); force (260.9, 134.6, 187.7); work (9.0)
C8: at (-0.176, -1.563, 0.396); moved by (-0.108, 0.140, -0.048); force (82.3, -273.9, 91.7); work (25.8)
O9: at (-0.650, -1.263, -0.685); moved by (-0.028, 0.097, -0.111); force (35.6, -146.3, 240.4); work (20.9)
O10: at (-0.189, -2.983, 1.075); moved by (-0.007, -0.037, 0.140); force (-139.1, 265.4, -280.2); work (24.0)
O11: at (-1.062, -3.830, 0.211); moved by (-0.061, -0.072, 0.133); force (51.4, 383.4, -288.1); work (34.5)
H12: at (0.529, 1.880, -2.862); moved by (0.008, -0.024, -0.027); force (-31.6, 80.3, 28.0); work (1.5)
H13: at (-0.830, 0.952, -2.387); moved by (0.060, -0.010, -0.094); force (-57.6, 25.5, 32.0); work (3.4)
H14: at (-0.911, 2.805, -1.879); moved by (-0.136, 0.139, -0.008); force (100.8, -179.9, -121.9); work (18.9)
H15: at (-0.396, 2.498, 0.831); moved by (0.054, 0.147, -0.020); force (-8.2, -220.1, -36.2); work (16.0)
H16: at (-1.289, 1.043, 0.321); moved by (0.016, 0.113, 0.067); force (-243.1, -88.1, -59.9); work (8.9)
H17: at (1.132, -1.395, 2.262); moved by (0.107, -0.017, 0.005); force (-107.3, 10.7, -166.6); work (6.2)
H18: at (1.722, -0.695, 0.696); moved by (-0.035, 0.042, -0.071); force (-106.4, -18.4, 35.0); work (-0.2)
H19: at (-1.116, -3.015, -0.659); moved by (0.114, 0.089, -0.043); force (-19.0, -338.2, 289.2); work (22.4)

Sum of the work: 402.3 kJ/mol. Energy above the relaxed shape: 444.3 kJ/mol

## COc1ccc(C/C=C\c2ccc(Cl)cc2)cc1

C1: at (-3.532, -2.561, 3.060); moved by (-0.007, 0.002, 0.010); force (2.0, -69.2, -56.5); work (0.4)
O2: at (-2.226, -3.117, 2.854); moved by (0.020, 0.013, 0.003); force (-107.9, 8.1, 9.3); work (1.0)
C3: at (-1.516, -2.580, 1.841); moved by (-0.034, 0.003, -0.026); force (181.7, -101.9, 75.6); work (4.2)
C4: at (-0.220, -3.152, 1.701); moved by (-0.002, 0.002, 0.009); force (-78.7, 39.3, -7.5); work (-0.1)
C5: at (0.629, -2.672, 0.760); moved by (0.000, -0.003, 0.046); force (-46.1, 169.9, -167.6); work (4.1)
C6: at (0.270, -1.572, -0.137); moved by (0.017, 0.034, -0.020); force (-19.9, -185.7, 163.0); work (5.0)
C7: at (1.251, -1.104, -1.169); moved by (0.024, -0.027, -0.021); force (-92.5, 203.4, 131.4); work (5.2)
C8: at (0.552, -0.409, -2.288); moved by (-0.029, -0.001, 0.032); force (47.3, -283.1, -79.4); work (1.8)
C9: at (0.498, 0.847, -2.594); moved by (-0.012, -0.061, -0.026); force (31.3, 393.0, 95.0); work (13.4)
C10: at (0.974, 2.017, -1.742); moved by (-0.034, 0.002, -0.005); force (-29.9, -161.2, -27.4); work (-0.4)
C11: at (1.432, 3.149, -2.365); moved by (-0.052, -0.018, 0.008); force (103.7, 163.8, -48.9); work (4.4)
C12: at (1.969, 4.266, -1.635); moved by (0.005, 0.017, 0.014); force (-99.1, -164.5, -89.3); work (2.3)
C13: at (1.963, 4.203, -0.268); moved by (0.007, 0.014, -0.006); force (2.7, -21.1, 70.2); work (0.3)
Cl14: at (2.569, 5.565, 0.673); moved by (0.025, 0.030, 0.019); force (-25.4, -58.6, -31.7); work (1.5)
C15: at (1.476, 3.052, 0.385); moved by (0.007, -0.019, -0.015); force (-7.4, 46.9, 131.8); work (1.5)
C16: at (0.983, 1.971, -0.343); moved by (-0.012, -0.021, -0.005); force (51.2, 124.9, 10.1); work (1.6)
C17: at (-0.996, -1.063, 0.048); moved by (0.011, -0.008, -0.019); force (33.9, -13.0, 34.2); work (0.1)
C18: at (-1.858, -1.536, 1.055); moved by (0.020, -0.006, 0.004); force (-28.4, 36.1, -65.9); work (0.5)
H19: at (-4.172, -2.669, 2.153); moved by (-0.029, -0.013, -0.003); force (47.4, 2.1, 51.4); work (0.8)
H20: at (-3.974, -3.153, 3.870); moved by (0.004, -0.030, 0.008); force (16.1, 42.6, -16.0); work (0.7)
H21: at (-3.431, -1.507, 3.291); moved by (0.020, 0.004, -0.041); force (-19.2, 13.4, 28.1); work (0.7)
H22: at (0.063, -3.958, 2.339); moved by (-0.008, 0.018, 0.010); force (6.7, -38.7, 31.1); work (0.2)
H23: at (1.578, -3.110, 0.594); moved by (-0.025, 0.015, 0.009); force (83.4, -44.7, 10.4); work (1.3)
H24: at (1.951, -0.417, -0.669); moved by (0.018, -0.023, 0.002); force (-8.5, -7.5, -20.9); work (0.0)
H25: at (1.824, -1.915, -1.487); moved by (0.008, 0.004, 0.031); force (78.6, -132.3, -82.8); work (1.2)
H26: at (0.143, -1.079, -3.044); moved by (0.001, -0.008, 0.013); force (-5.9, -4.6, 20.0); work (-0.1)
H27: at (0.057, 1.210, -3.501); moved by (-0.007, -0.002, 0.008); force (-27.0, -29.3, -43.4); work (0.0)
H28: at (1.461, 3.185, -3.470); moved by (-0.024, -0.025, -0.017); force (-8.7, 5.0, 73.0); work (0.6)
H29: at (2.322, 5.116, -2.162); moved by (-0.015, -0.015, -0.014); force (26.6, 55.7, -26.5); work (0.4)
H30: at (1.445, 3.069, 1.514); moved by (-0.007, 0.019, 0.034); force (6.3, -18.0, -143.9); work (2.6)
H31: at (0.590, 1.151, 0.197); moved by (0.005, 0.008, 0.009); force (-30.4, -70.3, 30.5); work (0.2)
H32: at (-1.338, -0.255, -0.549); moved by (-0.004, -0.012, 0.020); force (-23.8, 52.2, -48.9); work (0.8)
H33: at (-2.820, -1.107, 1.172); moved by (0.030, -0.033, 0.013); force (-60.2, 47.5, -8.7); work (1.7)

Sum of the work: 58.1 kJ/mol. Energy above the relaxed shape: 58.6 kJ/mol

## C=CC/C(O)=C\c1cccs1

C1: at (-1.343, 2.554, 0.103); moved by (-0.013, -0.039, 0.019); force (-113.5, 198.7, 226.9); work (1.0)
C2: at (-1.195, 1.846, -0.951); moved by (-0.021, -0.017, 0.068); force (211.1, -160.3, -364.0); work (13.2)
C3: at (0.169, 1.133, -1.340); moved by (0.088, 0.028, 0.009); force (-438.9, 8.3, -315.2); work (20.6)
C4: at (-0.202, -0.297, -1.666); moved by (-0.008, 0.019, 0.058); force (-81.4, 314.4, -449.1); work (9.7)
O5: at (-0.821, -0.378, -3.037); moved by (-0.088, 0.008, -0.059); force (106.8, -191.9, 245.9); work (12.7)
C6: at (0.011, -1.366, -1.002); moved by (-0.037, 0.043, -0.018); force (140.0, -266.7, 367.3); work (11.6)
C7: at (0.530, -1.451, 0.406); moved by (-0.020, -0.048, 0.022); force (-82.3, 231.6, 16.9); work (4.5)
C8: at (0.159, -0.559, 1.455); moved by (-0.052, 0.036, 0.014); force (155.5, -152.7, 2.8); work (6.8)
C9: at (0.932, -0.848, 2.670); moved by (0.018, 0.064, 0.036); force (-32.5, -290.5, -352.4); work (15.9)
C10: at (1.694, -2.026, 2.503); moved by (-0.074, -0.060, 0.028); force (57.1, 178.7, 43.8); work (6.9)
S11: at (1.765, -2.570, 0.867); moved by (0.034, -0.006, -0.006); force (-88.6, 43.0, 57.0); work (1.8)
H12: at (-2.245, 3.122, 0.284); moved by (0.001, -0.009, 0.007); force (-17.1, -14.8, -4.2); work (0.0)
H13: at (-0.601, 2.703, 0.840); moved by (-0.061, 0.029, 0.020); force (83.1, -10.2, 58.4); work (2.1)
H14: at (-1.946, 1.831, -1.722); moved by (0.031, 0.034, 0.020); force (-25.3, -23.3, -2.7); work (0.8)
H15: at (0.647, 1.619, -2.236); moved by (0.088, 0.050, -0.019); force (-60.0, -47.7, 81.1); work (4.6)
H16: at (0.730, 1.228, -0.527); moved by (-0.046, 0.087, -0.014); force (263.3, -3.1, 305.6); work (8.3)
H17: at (-0.943, -1.378, -3.179); moved by (0.006, -0.077, -0.004); force (17.8, 224.1, 23.7); work (8.6)
H18: at (-0.138, -2.332, -1.382); moved by (0.004, 0.048, 0.052); force (-55.9, -101.4, -92.6); work (5.0)
H19: at (-0.611, 0.216, 1.370); moved by (-0.070, 0.041, 0.007); force (40.7, -44.9, -7.5); work (2.4)
H20: at (0.774, -0.425, 3.587); moved by (-0.004, -0.032, 0.017); force (-21.0, 112.9, 197.2); work (0.1)
H21: at (2.449, -2.376, 3.220); moved by (0.040, 0.045, 0.009); force (-59.0, -4.2, -38.7); work (1.4)

Sum of the work: 138.1 kJ/mol. Energy above the relaxed shape: 140.0 kJ/mol